Reaction energies (computed, gas phase, 298.15 K, ±2 kJ/mol)

reaction	ΔH (kJ/mol)
C=CCCCC(=O)O + Cl (hydrogen chloride) ⇌ CC(Cl)CCCC(=O)O	-73.4
C=CCCCC(=O)O + CN (methylamine) ⇌ C=CCCCC(=O)NC + O (water)	-25.3
C=CCCCC(=O)O + C (methane) ⇌ C=CC (propene) + CCCC(=O)O	11.4
C=CCCCC(=O)O + [H][H] (hydrogen) ⇌ CCCCCC(=O)O	-124.4
CN(CBr)C(=O)CCl + N (ammonia) ⇌ CN(CN)C(=O)CCl + Br (hydrogen bromide)	14.0
CN(CBr)C(=O)CCl + O (water) ⇌ CN(CBr)C(=O)CO + Cl (hydrogen chloride)	5.5
CN(CBr)C(=O)CCl + Cl (hydrogen chloride) ⇌ CN(CCl)C(=O)CCl + Br (hydrogen bromide)	10.2
CN(CBr)C(=O)CCl + C (methane) ⇌ CCCl (chloroethane) + CN(C=O)CBr	12.9
CNCC(C)=O + C#N (hydrogen cyanide) ⇌ CNCC(C)(O)C#N	-59.2
CNCC(C)=O + CN (methylamine) ⇌ CN=C(C)CNC + O (water)	-0.7
CNCC(C)=O + C (methane) ⇌ CC(C)=O (acetone) + CNC (dimethylamine)	17.5
CNCC(C)=O + NO (hydroxylamine) ⇌ CNCC(C)=NO + O (water)	-44.1